Conformers, calculated (gas phase, atoms numbered as in the SMILES, hydrogens last, machine-learned potential, ±0.1 kcal/mol)

N#Cc1ncccc1C1CC1

conformer	shape	relative energy (kcal/mol)
1	C7-C8-C9-C10 -99°	0.00
2	C7-C8-C9-C10 144°	1.08

N#Cc1ncccc1C=O

conformer	shape	relative energy (kcal/mol)
1	C7-C8-C9-O10 0°	0.00
2	C7-C8-C9-O10 180°	3.22

N#Cc1ncccc1S

conformer	shape	relative energy (kcal/mol)
1	C7-C8-S9-H13 180°	0.00
2	C7-C8-S9-H13 0°	1.61